**Calculated electron affinities of radicals (gas phase, 298.15 K, ±2 kJ/mol)**

| radical | anion | electron affinity (kJ/mol) |
| --- | --- | --- |
| [NH]CC(F)Cc1ccc(F)cc1 | [NH-]CC(F)Cc1ccc(F)cc1 | 133.6 |